Conformers (calculated, isolated molecules, atoms numbered as in the SMILES, hydrogens last, from a machine-learned potential, ±0.004 eV):

**CS(=O)(=O)[C@]1(OC/C=N/O)CCC[C@@H](NCc2cnno2)O1**

| conformer | shape | ΔE (eV) |
| --- | --- | --- |
| 1 | C1-S2-C5-O6 -161°; S2-C5-O6-C7 -68°; C5-O6-C7-C8 -131°; O6-C7-C8-N9 7°; C8-N9-O10-H29 179°; S2 on C5 equatorial; O6 on C5 axial; N15 on C14 axial | 0.000 |
| 2 | C1-S2-C5-O6 -166°; S2-C5-O6-C7 76°; C5-O6-C7-C8 125°; O6-C7-C8-N9 -114°; C8-N9-O10-H29 175° | 0.013 |
| 3 | C1-S2-C5-O6 33°; S2-C5-O6-C7 75°; C5-O6-C7-C8 -171°; O6-C7-C8-N9 115°; C8-N9-O10-H29 -179°; S2 on C5 axial; O6 on C5 equatorial; N15 on C14 equatorial | 0.047 |
| 4 | C1-S2-C5-O6 45°; S2-C5-O6-C7 139°; C5-O6-C7-C8 -82°; O6-C7-C8-N9 129°; C8-N9-O10-H29 167°; S2 on C5 axial; O6 on C5 equatorial; N15 on C14 equatorial | 0.047 |
| 5 | C1-S2-C5-O6 -53°; S2-C5-O6-C7 -87°; C5-O6-C7-C8 -103°; O6-C7-C8-N9 4°; C8-N9-O10-H29 178°; S2 on C5 axial; O6 on C5 equatorial; N15 on C14 equatorial | 0.063 |

**CC(=O)N[C@H]1CCCC[C@H]1[N+](=O)[O-]**

| conformer | shape | ΔE (eV) |
| --- | --- | --- |
| 1 | C1-C2-N4-C5 177°; C2-N4-C5-C6 146°; C9-C10-N11-O12 115°; N4 on C5 equatorial; N11 on C10 axial | 0.000 |
| 2 | C1-C2-N4-C5 -173°; C2-N4-C5-C6 102°; C9-C10-N11-O12 -56°; N4 on C5 equatorial; N11 on C10 axial; hydrogen bond N4-H···O13 2.22 Å | 0.011 |
| 3 | C1-C2-N4-C5 170°; C2-N4-C5-C6 77°; C9-C10-N11-O12 41°; N4 on C5 axial; N11 on C10 equatorial; hydrogen bond N4-H···O12 2.22 Å | 0.055 |
| 4 | C1-C2-N4-C5 170°; C2-N4-C5-C6 77°; C9-C10-N11-O12 -141°; N4 on C5 axial; N11 on C10 equatorial; hydrogen bond N4-H···O13 2.21 Å | 0.061 |
| 5 | C1-C2-N4-C5 8°; C2-N4-C5-C6 115°; C9-C10-N11-O12 -176°; N4 on C5 axial; N11 on C10 equatorial | 0.185 |

**CC(=O)N[C@H]1CCCC[C@@H]1[N+](=O)[O-]**

| conformer | shape | ΔE (eV) |
| --- | --- | --- |
| 1 | C1-C2-N4-C5 -174°; C2-N4-C5-C6 -64°; C9-C10-N11-O12 -76°; N4 on C5 equatorial; N11 on C10 equatorial | 0.000 |
| 2 | C1-C2-N4-C5 175°; C2-N4-C5-C6 79°; C9-C10-N11-O12 -40°; N4 on C5 equatorial; N11 on C10 equatorial | 0.011 |
| 3 | C1-C2-N4-C5 171°; C2-N4-C5-C6 81°; C9-C10-N11-O12 -40°; N4 on C5 equatorial; N11 on C10 equatorial | 0.014 |
| 4 | C1-C2-N4-C5 -177°; C2-N4-C5-C6 163°; C9-C10-N11-O12 -130°; N4 on C5 axial; N11 on C10 axial | 0.099 |
| 5 | C1-C2-N4-C5 8°; C2-N4-C5-C6 111°; C9-C10-N11-O12 104°; N4 on C5 equatorial; N11 on C10 equatorial | 0.126 |

**CS(=O)(=O)CC(=C=O)c1ccc(C(F)(F)F)cc1**

| conformer | shape | ΔE (eV) |
| --- | --- | --- |
| 1 | C1-S2-C5-C6 -58°; S2-C5-C6-C7 -81°; C5-C6-C9-C10 -160°; C11-C12-C13-F14 -142° | 0.000 |
| 2 | C1-S2-C5-C6 60°; S2-C5-C6-C7 -94°; C5-C6-C9-C10 162°; C11-C12-C13-F14 43° | 0.005 |
| 3 | C1-S2-C5-C6 61°; S2-C5-C6-C7 -94°; C5-C6-C9-C10 -17°; C11-C12-C13-F14 -98° | 0.006 |
| 4 | C1-S2-C5-C6 58°; S2-C5-C6-C7 -95°; C5-C6-C9-C10 164°; C11-C12-C13-F14 -25° | 0.007 |
| 5 | C1-S2-C5-C6 176°; S2-C5-C6-C7 -80°; C5-C6-C9-C10 -23°; C11-C12-C13-F14 -26° | 0.013 |

**COCCC(=S)OCc1ccc(C#N)cc1**

| conformer | shape | ΔE (eV) |
| --- | --- | --- |
| 1 | C1-O2-C3-C4 -172°; O2-C3-C4-C5 63°; C3-C4-C5-S6 67°; C4-C5-O7-C8 176°; C5-O7-C8-C9 -77° | 0.000 |
| 2 | C1-O2-C3-C4 -177°; O2-C3-C4-C5 59°; C3-C4-C5-S6 74°; C4-C5-O7-C8 173°; C5-O7-C8-C9 -165° | 0.039 |
| 3 | C1-O2-C3-C4 70°; O2-C3-C4-C5 60°; C3-C4-C5-S6 89°; C4-C5-O7-C8 178°; C5-O7-C8-C9 -77° | 0.046 |
| 4 | C1-O2-C3-C4 69°; O2-C3-C4-C5 48°; C3-C4-C5-S6 -129°; C4-C5-O7-C8 -172°; C5-O7-C8-C9 154° | 0.062 |

**S[C@H]1N[C@]1(S)Br**

| conformer | shape | ΔE (eV) |
| --- | --- | --- |
| 1 | H7-S1-C2-N3 -45°; N3-C4-S5-H10 159° | 0.000 |
| 2 | H7-S1-C2-N3 -30°; N3-C4-S5-H10 -74° | 0.034 |
| 3 | H7-S1-C2-N3 -159°; N3-C4-S5-H10 47° | 0.036 |
| 4 | H7-S1-C2-N3 100°; N3-C4-S5-H10 -78° | 0.050 |